Tautomers, computed (isolated molecules, 298.15 K, from a machine-learned potential, ±0.03 eV)

tautomer A: tautomer B | ΔH (A to B) (eV) | ΔG (A to B) (eV)
- NC(=Cc1ccccc1)C(O)NCC1CC1: NC(Cc1ccccc1)C(=O)NCC1CC1 | -1.084 | -1.076
- NC(Cc1ccccc1)=C(O)NCC1CC1: NC(Cc1ccccc1)C(=O)NCC1CC1 | -1.134 | -1.107
- N=C(Cc1ccccc1)C(O)NCC1CC1: NC(Cc1ccccc1)C(=O)NCC1CC1 | -1.086 | -1.053
- NC(Cc1ccccc1)C(O)=NCC1CC1: NC(Cc1ccccc1)C(=O)NCC1CC1 | -0.607 | -0.613